**Conformers of CC(=O)/C=C\C(=O)OCc1ccc(N)cc1, computed (gas phase, atoms numbered as in the SMILES, hydrogens last, from a machine-learned potential, ±0.004 eV)**

| conformer | shape | energy above the lowest (eV) |
| --- | --- | --- |
| 1 | C1-C2-C4-C5 77°; C4-C5-C6-O7 6°; C5-C6-O8-C9 177°; C6-O8-C9-C10 -82°; O8-C9-C10-C11 98° | 0.000 |
| 2 | C1-C2-C4-C5 -83°; C4-C5-C6-O7 3°; C5-C6-O8-C9 177°; C6-O8-C9-C10 -86°; O8-C9-C10-C11 92° | 0.005 |
| 3 | C1-C2-C4-C5 72°; C4-C5-C6-O7 -155°; C5-C6-O8-C9 -174°; C6-O8-C9-C10 91°; O8-C9-C10-C11 91° | 0.008 |
| 4 | C1-C2-C4-C5 83°; C4-C5-C6-O7 -2°; C5-C6-O8-C9 -178°; C6-O8-C9-C10 87°; O8-C9-C10-C11 89° | 0.011 |
| 5 | C1-C2-C4-C5 82°; C4-C5-C6-O7 -2°; C5-C6-O8-C9 -179°; C6-O8-C9-C10 -179°; O8-C9-C10-C11 -86° | 0.037 |